## Conformers, calculated (gas phase, atoms numbered as in the SMILES, hydrogens last, ±0.004 eV)

### CP(C)/N=C\C=C\Br

| conformer | shape | relative energy (eV) |
| --- | --- | --- |
| 1 | C1-P2-N4-C5 75°; N4-C5-C6-C7 -173° | 0.000 |
| 2 | C1-P2-N4-C5 -163°; N4-C5-C6-C7 -23° | 0.123 |

### Cc1cc(F)cc2cnc(S/C=C/C(F)F)cc12

| conformer | shape | relative energy (eV) |
| --- | --- | --- |
| 1 | N9-C10-S11-C12 -3°; C10-S11-C12-C13 -179°; C12-C13-C14-F15 -122° | 0.000 |
| 2 | N9-C10-S11-C12 -2°; C10-S11-C12-C13 178°; C12-C13-C14-F15 -6° | 0.043 |